Enthalpies of homolysis (calculated, gas phase, 298.15 K, ±2 kJ/mol):

**NCNC(=O)C(N)CO**

bond	radicals formed	enthalpy of homolysis (kJ/mol)
N-H	NC[N]C(=O)C(N)CO + hydrogen atom ([H])	463
O-H	NCNC(=O)C(N)C[O] + hydrogen atom ([H])	448
N-H	[NH]CNC(=O)C(N)CO + hydrogen atom ([H])	428
N-H	[NH]C(CO)C(=O)NCN + hydrogen atom ([H])	427
C-N	[NH]CN + NC([C]=O)CO	418
C-O	[CH2]C(N)C(=O)NCN + hydroxyl radical ([OH])	408
C-H	NCNC(=O)C(N)[CH]O + hydrogen atom ([H])	403
C-N	[CH2]N + [NH]C(=O)C(N)CO	399
C-H	N[CH]NC(=O)C(N)CO + hydrogen atom ([H])	380
C-H	NCNC(=O)[C](N)CO + hydrogen atom ([H])	366
C-C	NCN[C]=O + N[CH]CO	355
C-N	NCNC(=O)[CH]CO + amino radical ([NH2])	354
C-N	amino radical ([NH2]) + [CH2]NC(=O)C(N)CO	344
C-C	N[CH]C(=O)NCN + [CH2]O	324

**CCC1OC1C(F)F**

bond	radicals formed	enthalpy of homolysis (kJ/mol)
C-F	CCC1OC1[CH]F + fluorine atom ([F])	494
C-H	CCC1O[C]1C(F)F + hydrogen atom ([H])	437
C-H	CC[C]1OC1C(F)F + hydrogen atom ([H])	430
C-H	[CH2]CC1OC1C(F)F + hydrogen atom ([H])	427
C-H	CCC1OC1[C](F)F + hydrogen atom ([H])	423
C-C	CCC1[CH]O1 + F[CH]F	413
C-H	C[CH]C1OC1C(F)F + hydrogen atom ([H])	407
C-C	ethyl radical ([CH2]C) + FC(F)C1[CH]O1	405
C-C	methyl radical ([CH3]) + [CH2]C1OC1C(F)F	369